## Tautomers, calculated (gas phase, 298.15 K, ±0.02 eV)

tautomer A: tautomer B, ΔH (A to B) (eV), ΔG (A to B) (eV)
COC(=O)C(N)C(=O)NCO: COC(=O)C(=N)C(O)NCO, 0.944, 0.959
COC(=O)C(N)C(=O)NCO: COC(O)=C(N)C(O)=NCO, 1.187, 1.217
COC(=O)C(N)C(=O)NCO: COC(=O)C(N)=C(O)NCO, 0.376, 0.401
COC(=O)C(N)C(=O)NCO: COC(O)=C(N)C(=O)NCO, 0.368, 0.395
COC(=O)C(N)C(=O)NCOc1ccccc1: COC(=O)C(=N)C(O)NCOc1ccccc1, 1.006, 1.026
COC(=O)C(N)C(=O)NCOc1ccccc1: COC(O)=C(N)C(O)=NCOc1ccccc1, 1.521, 1.533
COC(=O)C(N)C(=O)NCOc1ccccc1: COC(O)=C(N)C(=O)NCOc1ccccc1, 0.370, 0.390
COC(=O)C(N)C(=O)NCOc1ccccc1: COC(=O)C(N)C(O)=NCOc1ccccc1, 0.655, 0.652
COC(=O)C(N)C(=O)NCS(C)(=O)=O: COC(O)=C(N)C(O)=NCS(C)(=O)=O, 0.932, 0.964
COC(=O)C(N)C(=O)NCS(C)(=O)=O: COC(O)=C(N)C(=O)NCS(C)(=O)=O, 0.539, 0.562
COC(=O)C(N)C(=O)NCS(C)(=O)=O: COC(=O)C(N)C(O)=NCS(C)(=O)=O, 0.624, 0.631
COC(=O)C(N)C(=O)NCS(C)(=O)=O: COC(O)C(=N)C(O)=NCS(C)(=O)=O, 1.454, 1.459
COC(=O)CNC(=O)C(C)N: COC(=O)CNC(O)=C(C)N, 1.053, 1.075
COC(=O)CNC(=O)C(C)N: COC(=O)CNC(O)C(C)=N, 0.873, 0.882
COC(=O)CNC(=O)C(C)N: COC(O)=CNC(O)=C(C)N, 2.144, 2.132
COC(=O)CNC(=O)C(C)N: COC(O)=CNC(=O)C(C)N, 0.896, 0.938
COC(=O)CNC(=O)C(N)Br: COC(O)=CN=C(O)C(N)Br, 1.542, 1.551
COC(=O)CNC(=O)C(N)Br: COC(=O)CNC(O)=C(N)Br, 1.056, 1.074
COC(=O)CNC(=O)C(N)Br: COC(O)=CNC(O)=C(N)Br, 2.426, 2.433
COC(=O)CNC(=O)C(N)Br: COC(=O)CN=C(O)C(N)Br, 0.611, 0.650
COC(=O)CNC(=O)C(N)C#N: COC(O)=CNC(O)=C(N)C#N, 1.551, 1.553
COC(=O)CNC(=O)C(N)C#N: COC(=O)CNC(O)=C(N)C#N, 0.502, 0.529
COC(=O)CNC(=O)C(N)C#N: COC(=O)CN=C(O)C(N)C#N, 0.590, 0.634
COC(=O)CNC(=O)C(N)C#N: COC(O)=CNC(O)C(=N)C#N, 2.124, 2.132